## Calculated conformers (isolated molecules, atoms numbered as in the SMILES, hydrogens last, ±0.4 kJ/mol)

### C#C[C@H]1CN[C@](F)(N(C)C[Si](C)(C)C)[C@H](C(=O)O)C1

conformer,shape,energy above the lowest (kJ/mol)
1,N5-C6-N8-C9 -179°; C6-N8-C10-Si11 -131°; N8-C10-Si11-C12 -57°; C6-C15-C16-O17 -53°; C15-C16-O18-H40 178°; C2 on C3 equatorial; F7 on C6 axial; N8 on C6 equatorial; C16 on C15 axial,0.00
2,N5-C6-N8-C9 52°; C6-N8-C10-Si11 171°; N8-C10-Si11-C12 -159°; C6-C15-C16-O17 -157°; C15-C16-O18-H40 0°; C2 on C3 equatorial; F7 on C6 axial; N8 on C6 equatorial; C16 on C15 axial; hydrogen bond O18-H···N8 1.73 Å,4.98
3,N5-C6-N8-C9 178°; C6-N8-C10-Si11 -158°; N8-C10-Si11-C12 32°; C6-C15-C16-O17 -155°; C15-C16-O18-H40 -1°; C2 on C3 equatorial; F7 on C6 axial; N8 on C6 equatorial; C16 on C15 axial; hydrogen bond O18-H···N8 1.73 Å,6.46
4,N5-C6-N8-C9 178°; C6-N8-C10-Si11 59°; N8-C10-Si11-C12 163°; C6-C15-C16-O17 -59°; C15-C16-O18-H40 179°; C2 on C3 equatorial; F7 on C6 axial; N8 on C6 equatorial; C16 on C15 axial,6.64
5,N5-C6-N8-C9 -46°; C6-N8-C10-Si11 -61°; N8-C10-Si11-C12 83°; C6-C15-C16-O17 140°; C15-C16-O18-H40 10°; C2 on C3 equatorial; F7 on C6 axial; N8 on C6 equatorial; C16 on C15 axial; hydrogen bond O18-H···N5 1.87 Å,15.15

### C#C[C@H]1CN[C@](F)(N(C)C[Si](C)(C)C)[C@@H](C(=O)O)C1

conformer,shape,energy above the lowest (kJ/mol)
1,N5-C6-N8-C9 -66°; C6-N8-C10-Si11 -131°; N8-C10-Si11-C12 -175°; C6-C15-C16-O17 -102°; C15-C16-O18-H40 179°; C2 on C3 equatorial; F7 on C6 axial; N8 on C6 equatorial; C16 on C15 equatorial,0.00
2,N5-C6-N8-C9 56°; C6-N8-C10-Si11 -160°; N8-C10-Si11-C12 -83°; C6-C15-C16-O17 -131°; C15-C16-O18-H40 -12°; C2 on C3 equatorial; F7 on C6 axial; N8 on C6 equatorial; C16 on C15 equatorial,1.28
3,N5-C6-N8-C9 -69°; C6-N8-C10-Si11 -67°; N8-C10-Si11-C12 -31°; C6-C15-C16-O17 75°; C15-C16-O18-H40 -178°; C2 on C3 equatorial; F7 on C6 axial; N8 on C6 equatorial; C16 on C15 equatorial,5.29
4,N5-C6-N8-C9 -170°; C6-N8-C10-Si11 -133°; N8-C10-Si11-C12 -58°; C6-C15-C16-O17 48°; C15-C16-O18-H40 -175°; C2 on C3 equatorial; F7 on C6 axial; N8 on C6 equatorial; C16 on C15 equatorial,10.91
5,N5-C6-N8-C9 -62°; C6-N8-C10-Si11 164°; N8-C10-Si11-C12 -153°; C6-C15-C16-O17 161°; C15-C16-O18-H40 2°; hydrogen bond O18-H···N8 1.70 Å,15.75

### C#C[C@H]1CN[C@@](F)(N(C)C[Si](C)(C)C)[C@H](C(=O)O)C1

conformer,shape,energy above the lowest (kJ/mol)
1,N5-C6-N8-C9 174°; C6-N8-C10-Si11 146°; N8-C10-Si11-C12 61°; C6-C15-C16-O17 -52°; C15-C16-O18-H40 179°; C2 on C3 equatorial; F7 on C6 equatorial; N8 on C6 axial; C16 on C15 axial; hydrogen bond N5-H···O17 2.23 Å,0.00
2,N5-C6-N8-C9 178°; C6-N8-C10-Si11 -62°; N8-C10-Si11-C12 -43°; C6-C15-C16-O17 -52°; C15-C16-O18-H40 179°; C2 on C3 equatorial; F7 on C6 equatorial; N8 on C6 axial; C16 on C15 axial; hydrogen bond N5-H···O17 2.23 Å,3.20
3,N5-C6-N8-C9 168°; C6-N8-C10-Si11 128°; N8-C10-Si11-C12 179°; C6-C15-C16-O17 142°; C15-C16-O18-H40 8°; C2 on C3 axial; F7 on C6 axial; N8 on C6 equatorial; C16 on C15 equatorial,5.98
4,N5-C6-N8-C9 175°; C6-N8-C10-Si11 147°; N8-C10-Si11-C12 62°; C6-C15-C16-O17 130°; C15-C16-O18-H40 180°; C2 on C3 equatorial; F7 on C6 equatorial; N8 on C6 axial; C16 on C15 axial,8.60